## Conformers of S[C@H]1CCC=C[C@H]1[C@@H]1CO1, computed (isolated molecules, atoms numbered as in the SMILES, hydrogens last, ±0.004 eV)

| conformer | shape | ΔE (eV) |
| --- | --- | --- |
| 1 | H11-S1-C2-C3 -70°; C6-C7-C8-C9 -94° | 0.000 |
| 2 | H11-S1-C2-C3 57°; C6-C7-C8-C9 26° | 0.028 |
| 3 | H11-S1-C2-C3 -53°; C6-C7-C8-C9 34° | 0.043 |
| 4 | H11-S1-C2-C3 70°; C6-C7-C8-C9 -92° | 0.052 |
| 5 | H11-S1-C2-C3 58°; C6-C7-C8-C9 -80° | 0.062 |